Bond strengths of NC(=O)c1cocc1N, calculated (gas phase, 298.15 K, ±2 kJ/mol)

bond: radicals formed | bond dissociation enthalpy (kJ/mol)
- C-N: [NH2] + Nc1cocc1[C]=O | 413
- C-C: N[C]=O + Nc1[c]coc1 | 465
- C-N: NC(=O)c1[c]coc1 + [NH2] | 458
- N-H: [NH]C(=O)c1cocc1N + [H] | 463
- C-H: NC(=O)c1[c]occ1N + [H] | 495
- C-H: NC(=O)c1co[c]c1N + [H] | 507
- N-H: [NH]c1cocc1C(N)=O + [H] | 359